**Heats of reaction, calculated (gas phase, 298.15 K, machine-learned potential, ±3 kJ/mol)**

reaction	ΔH (kJ/mol)
ONCc1nnon1 + chlorine, ClCl ⇌ ONC(Cl)c1nnon1 + hydrogen chloride, Cl	-115
CC(=O)OCCC(C)C + chlorine, ClCl ⇌ CC(=O)OCCC(C)(C)Cl + hydrogen chloride, Cl	-138
CC(=O)CCCCCS(C)(=O)=O + chlorine, ClCl ⇌ CC(=O)CCCC(Cl)CS(C)(=O)=O + hydrogen chloride, Cl	-117
CC(C)C(NC(=O)c1ccccc1)[N+](=O)[O-] + 3 hydrogen, [H][H] ⇌ CC(C)C(N)NC(=O)c1ccccc1 + 2 water, O	-439
CC(C)CC(CN)C(=O)NCC(C)(C)C + methane, C ⇌ isobutane, CC(C)C + CCNC(=O)C(CN)CC(C)C	33
O=C(C=C[SiH3])OCc1ccc([N+](=O)[O-])cc1 + hydrogen bromide, Br ⇌ O=C(OCc1ccc([N+](=O)[O-])cc1)C(Br)C[SiH3]	-56
O=C(O)N1CCC(C2CC2)C1 + chlorine, ClCl ⇌ O=C(O)N1CCC(Cl)(C2CC2)C1 + hydrogen chloride, Cl	-133
CC(CBr)[N+](=O)[O-] + 3 hydrogen, [H][H] ⇌ CC(N)CBr + 2 water, O	-443